Bond strengths of Cc1cnc(C2CC2)cn1 (computed, isolated molecules, 298.15 K, ±0.5 kcal/mol)

bond,radicals formed,bond dissociation enthalpy (kcal/mol)
C-C,[CH3] + [c]1cnc(C2CC2)cn1,100.8
C-C,Cc1cn[c]cn1 + [CH]1CC1,111.3
C-H,[CH2]c1cnc(C2CC2)cn1 + [H],90.3
C-H,Cc1[c]nc(C2CC2)cn1 + [H],106.7
C-H,Cc1cnc([C]2CC2)cn1 + [H],100.8
C-H,Cc1cnc(C2[CH]C2)cn1 + [H],109.0
C-H,Cc1cnc(C2CC2)[c]n1 + [H],106.5